**Computed electron affinities of radicals (isolated molecules, 298.15 K, ±3 kJ/mol)**

radical: anion, electron affinity (kJ/mol)
O=C(O)c1ccc2c(c1)[N]C(C1CC1)=N2: O=C(O)c1ccc2nc(C3CC3)[n-]c2c1, 331.9
[O]C(=O)c1ccc2nc(C3CC3)[nH]c2c1: O=C([O-])c1ccc2nc(C3CC3)[nH]c2c1, 340.2